**Geometry (calculated, isolated molecules, Å, at the energy minimum)**

35
C11H18FN2OPS
C 0.37 1.85 1.93
C -1.90 0.38 -1.47
C -0.60 -1.49 -0.68
H 0.61 -1.05 0.98
H 0.62 -1.03 4.27
H -1.66 -3.42 -0.52
H -1.44 0.23 -2.45
N -1.88 -0.86 -0.73
H -3.49 -0.36 0.48
C -0.66 -3.00 -0.56
P 2.04 2.22 1.19
C 0.44 0.73 2.86
F -1.21 -2.41 -2.85
H 1.57 -1.43 -2.92
H 1.09 4.18 0.17
S 1.37 -2.67 -2.45
H 3.28 0.76 -0.25
H -2.50 -1.69 1.08
C -2.47 -0.72 0.59
H 2.64 -0.11 1.14
C -0.27 -2.38 -1.86
H 2.33 3.48 -0.85
C 1.31 0.08 -0.56
H 0.72 2.76 -0.83
H -1.92 -0.02 1.24
N 0.48 -0.85 0.01
H 0.10 -3.51 0.01
C 2.39 0.60 0.35
H 0.04 2.75 2.45
H -0.35 1.63 1.14
O 1.20 0.46 -1.71
C 0.54 -0.22 3.60
H -1.35 1.19 -0.97
H -2.93 0.69 -1.60
C 1.48 3.25 -0.22

Structure: C#CC[P@](C)CC(=O)N[C@]1(N(C)C)C[C@]1(F)S